Dissociation curves (computed, isolated molecules, molecules kept rigid in the shapes that they have in contact, zero with the same shapes far apart, ±0.1 kcal/mol):

Cl and C1CCOC1, H···O

| distance (Å) | interaction energy (kcal/mol) |
| --- | --- |
| 1.29 | -2.1 |
| 1.49 | -7.8 |
| 1.69 | -9.0 |
| 1.89 | -8.4 |
| 2.09 | -7.2 |
| 2.39 | -5.3 |
| 2.69 | -3.8 |
| 3.19 | -2.1 |
| 3.69 | -1.3 |
| 4.69 | -0.5 |
| 5.69 | -0.3 |
| 7.69 | -0.1 |

Brc1ccno1 and CNC, Br···N

| distance (Å) | interaction energy (kcal/mol) |
| --- | --- |
| 3.43 | -3.2 |
| 3.63 | -4.1 |
| 3.83 | -4.3 |
| 4.03 | -4.1 |
| 4.23 | -3.8 |
| 4.53 | -3.1 |
| 4.83 | -2.4 |
| 5.33 | -1.6 |
| 5.83 | -1.0 |
| 6.83 | -0.4 |
| 7.83 | -0.2 |
| 9.83 | -0.1 |

CC=O and BrBr, O···Br

| distance (Å) | interaction energy (kcal/mol) |
| --- | --- |
| 2.27 | -1.1 |
| 2.47 | -4.5 |
| 2.67 | -5.2 |
| 2.87 | -4.9 |
| 3.07 | -4.1 |
| 3.37 | -3.0 |
| 3.67 | -2.1 |
| 4.17 | -1.2 |
| 4.67 | -0.7 |
| 5.67 | -0.3 |
| 6.67 | -0.1 |
| 8.67 | 0.0 |

O=CCBr and C#N, O···H

| distance (Å) | interaction energy (kcal/mol) |
| --- | --- |
| 1.71 | -1.7 |
| 1.91 | -4.0 |
| 2.11 | -4.5 |
| 2.31 | -4.3 |
| 2.51 | -3.7 |
| 2.81 | -2.9 |
| 3.11 | -2.2 |
| 3.61 | -1.4 |
| 4.11 | -0.9 |
| 5.11 | -0.5 |
| 6.11 | -0.3 |
| 8.11 | -0.1 |

C/C=C/CCl and CC(N)=O, Cl···H

| distance (Å) | interaction energy (kcal/mol) |
| --- | --- |
| 2.30 | -4.4 |
| 2.50 | -6.2 |
| 2.70 | -6.7 |
| 2.90 | -6.4 |
| 3.10 | -5.8 |
| 3.40 | -4.8 |
| 3.70 | -3.8 |
| 4.20 | -2.6 |
| 4.70 | -1.7 |
| 5.70 | -0.8 |
| 6.70 | -0.4 |
| 8.70 | -0.2 |

N#C/C=C/CBr and CCl, H···Cl

| distance (Å) | interaction energy (kcal/mol) |
| --- | --- |
| 2.41 | -2.2 |
| 2.61 | -3.8 |
| 2.81 | -4.1 |
| 3.01 | -3.9 |
| 3.21 | -3.5 |
| 3.51 | -2.8 |
| 3.81 | -2.1 |
| 4.31 | -1.4 |
| 4.81 | -0.9 |
| 5.81 | -0.4 |
| 6.81 | -0.2 |
| 8.81 | -0.1 |